One bond to hydrogen stretched or pressed, calculated positions (nm) and forces (kJ/mol/nm, ±9). Atoms in the order of the SMILES, hydrogens last

molecule,bond,relaxed length (nm),length (nm),"force on H, away from its neighbour (kJ/mol/nm)",energy above the relaxed shape (kJ/mol)
Nc1ccc(CC(=O)/C=C/Cl)cc1,C6–H19,0.1088,0.1413,-4325,95.3
NC/C=C\Cc1ccc(C(F)(F)F)cc1,N1–H16,0.1012,0.1315,-5079,106.0
C=C(/C=C/C#CC)[Si](C)(C)C,C1–H13,0.1081,0.0950,6454,36.9
CC(=O)NC(CO)CO,N4–H13,0.1006,0.1308,-5475,112.6

## Nc1ccc(CC(=O)/C=C/Cl)cc1

atom,x (nm),y (nm),z (nm),Fx (kJ/mol/nm),Fy (kJ/mol/nm),Fz (kJ/mol/nm)
N1,0.3311,0.1953,0.0816,-19,3,15
C2,0.2043,0.1369,0.0831,21,5,4
C3,0.0956,0.2017,0.0236,-31,-39,-15
C4,-0.0289,0.1410,0.0198,56,45,-48
C5,-0.0494,0.0145,0.0750,-226,96,74
C6,-0.1853,-0.0503,0.0674,-2360,2151,1337
C7,-0.2214,-0.0806,-0.0766,-328,302,119
O8,-0.3146,-0.0265,-0.1325,35,-64,-89
C9,-0.1339,-0.1792,-0.1456,30,-11,56
C10,-0.1630,-0.2171,-0.2699,-17,11,13
Cl11,-0.0697,-0.3318,-0.3567,-2,10,2
C12,0.0594,-0.0497,0.1336,-53,3,22
C13,0.1847,0.0102,0.1380,15,6,-17
H14,0.3925,0.1630,0.1545,-2,-2,-5
H15,0.3304,0.2957,0.0761,-1,-12,-5
H16,0.1093,0.2997,-0.0202,3,11,-1
H17,-0.1118,0.1927,-0.0271,-9,-5,24
H18,-0.1844,-0.1438,0.1238,-169,132,112
H19,-0.2862,0.0336,0.1199,3046,-2609,-1620
H20,-0.0482,-0.2193,-0.0933,9,-11,-1
H21,-0.2479,-0.1774,-0.3236,8,-1,5
H22,0.0463,-0.1478,0.1774,-3,-21,17
H23,0.2678,-0.0416,0.1839,-2,-3,0

## NC/C=C\Cc1ccc(C(F)(F)F)cc1

atom,x (nm),y (nm),z (nm),Fx (kJ/mol/nm),Fy (kJ/mol/nm),Fz (kJ/mol/nm)
N1,-0.2608,0.0968,-0.1944,-3064,-2238,-2368
C2,-0.3064,0.1195,-0.0567,-269,-354,-53
C3,-0.3018,-0.0037,0.0288,32,35,68
C4,-0.2119,-0.0309,0.1240,-27,25,-29
C5,-0.0991,0.0589,0.1678,19,-5,1
C6,0.0298,0.0191,0.1001,7,2,-26
C7,0.1074,-0.0852,0.1503,24,-11,9
C8,0.2232,-0.1258,0.0852,-24,1,13
C9,0.2626,-0.0614,-0.0314,8,-20,7
C10,0.3843,-0.1075,-0.1057,-16,-6,-18
F11,0.4504,-0.0056,-0.1617,3,9,0
F12,0.4703,-0.1722,-0.0265,6,-3,3
F13,0.3523,-0.1917,-0.2053,10,7,15
C14,0.1868,0.0433,-0.0826,-13,41,-40
C15,0.0711,0.0829,-0.0170,-14,-9,23
H16,-0.3443,0.0162,-0.2563,3338,2866,2557
H17,-0.1717,0.0485,-0.1925,-118,-360,-102
H18,-0.4082,0.1579,-0.0619,8,8,12
H19,-0.2455,0.1988,-0.0139,97,23,-71
H20,-0.3752,-0.0801,0.0053,-10,8,-22
H21,-0.2158,-0.1279,0.1722,-2,-9,0
H22,-0.0869,0.0513,0.2759,-3,-1,5
H23,-0.1210,0.1630,0.1451,-1,10,2
H24,0.0774,-0.1350,0.2416,1,6,-7
H25,0.2829,-0.2065,0.1252,3,1,-2
H26,0.2184,0.0941,-0.1727,-3,-18,19
H27,0.0125,0.1648,-0.0568,10,-7,3

## C=C(/C=C/C#CC)[Si](C)(C)C

atom,x (nm),y (nm),z (nm),Fx (kJ/mol/nm),Fy (kJ/mol/nm),Fz (kJ/mol/nm)
C1,0.0228,-0.2740,0.0139,-4479,3117,-2976
C2,0.0186,-0.1392,0.0117,-98,22,-64
C3,-0.0912,-0.0763,-0.0614,-4,6,6
C4,-0.1111,0.0563,-0.0741,17,16,6
C5,-0.2197,0.1126,-0.1466,-41,27,-26
C6,-0.3109,0.1636,-0.2076,16,-8,11
C7,-0.4212,0.2243,-0.2814,24,-24,-11
Si8,0.1520,-0.0413,0.1017,-10,3,-18
C9,0.0757,0.0641,0.2359,1,-1,23
C10,0.2712,-0.1613,0.1809,-3,0,30
C11,0.2467,0.0655,-0.0190,7,-7,-11
H12,-0.0526,-0.3334,-0.0368,-64,69,-45
H13,0.0912,-0.3219,0.0593,4654,-3227,3095
H14,-0.1624,-0.1431,-0.1091,18,7,8
H15,-0.0425,0.1264,-0.0282,-9,-6,-4
H16,-0.4898,0.2747,-0.2136,-17,11,16
H17,-0.4771,0.1487,-0.3363,3,3,5
H18,-0.3840,0.2976,-0.3527,0,5,-4
H19,0.1538,0.1153,0.2925,-10,-2,-9
H20,0.0192,0.0021,0.3057,6,5,-7
H21,0.0079,0.1397,0.1966,3,-3,1
H22,0.2217,-0.2256,0.2538,2,1,-8
H23,0.3202,-0.2249,0.1071,2,-10,-14
H24,0.3491,-0.1058,0.2336,-17,-14,-12
H25,0.1843,0.1416,-0.0657,-4,5,-3
H26,0.3287,0.1163,0.0320,2,3,1
H27,0.2895,0.0045,-0.0987,0,3,9

## CC(=O)NC(CO)CO

atom,x (nm),y (nm),z (nm),Fx (kJ/mol/nm),Fy (kJ/mol/nm),Fz (kJ/mol/nm)
C1,0.0520,0.1803,0.2287,33,23,-7
C2,0.0027,0.1529,0.0888,62,-203,370
O3,-0.0173,0.2422,0.0081,-27,29,-140
N4,-0.0157,0.0222,0.0573,774,-3488,3388
C5,-0.0654,-0.0190,-0.0725,90,-144,160
C6,0.0445,-0.0145,-0.1778,50,-31,38
O7,0.1498,-0.1071,-0.1500,-26,-2,-36
C8,-0.1265,-0.1577,-0.0583,-36,-5,21
O9,-0.0387,-0.2484,0.0061,-34,-61,11
H10,-0.0016,0.2660,0.2681,-13,19,14
H11,0.0396,0.0952,0.2954,3,26,-8
H12,0.1576,0.2064,0.2240,-9,4,4
H13,0.0040,-0.0715,0.1464,-875,3799,-3848
H14,-0.1428,0.0515,-0.1035,-31,20,31
H15,0.0034,-0.0437,-0.2743,-14,-8,-13
H16,0.0832,0.0870,-0.1857,1,7,2
H17,0.2046,-0.0685,-0.0815,-5,15,24
H18,-0.2157,-0.1525,0.0040,6,5,-3
H19,-0.1559,-0.1942,-0.1571,16,-17,-2
H20,0.0426,-0.2481,-0.0458,34,14,-7